# Geometry (calculated, gas phase, Å, at the energy minimum)

## CN(C)c1ccc2c([N+](=O)[O-])c[nH]c2c1, C10H11N3O2

26
CN(C)c1ccc2c([N+](=O)[O-])c[nH]c2c1 C10H11N3O2
C -2.003 1.886 2.139
N -0.632 1.456 1.941
C 0.381 2.440 2.252
C -0.369 0.584 0.890
C -1.412 -0.215 0.346
C -1.195 -1.129 -0.663
C 0.098 -1.276 -1.180
C 0.724 -2.073 -2.191
N 0.111 -3.049 -3.027
O -1.090 -3.245 -2.874
O 0.814 -3.632 -3.847
C 2.054 -1.752 -2.248
N 2.291 -0.786 -1.316
C 1.121 -0.475 -0.649
C 0.919 0.458 0.365
H -2.428 2.369 1.252
H -2.026 2.593 2.964
H -2.637 1.046 2.413
H 1.303 1.952 2.564
H 0.035 3.049 3.082
H 0.608 3.098 1.403
H -2.413 -0.113 0.732
H -2.007 -1.722 -1.052
H 2.823 -2.150 -2.884
H 3.186 -0.370 -1.140
H 1.743 1.054 0.726

Rotational constants (GHz): 1.637, 0.326, 0.273

## CCSc1c(C(=O)Nc2cncnn2)ncc(C)c1S(C)(=O)=O, C13H15N5O3S2

38
CCSc1c(C(=O)Nc2cncnn2)ncc(C)c1S(C)(=O)=O C13H15N5O3S2
C 2.602 2.163 2.518
C 1.798 1.825 1.275
S 0.530 0.613 1.749
C -0.513 0.562 0.314
C -0.265 -0.372 -0.703
C 1.014 -1.171 -0.802
O 2.092 -0.764 -0.423
N 0.818 -2.383 -1.404
C 1.788 -3.317 -1.734
C 3.131 -3.274 -1.317
N 3.954 -4.236 -1.689
C 3.420 -5.196 -2.454
N 2.160 -5.273 -2.861
N 1.326 -4.309 -2.489
N -1.135 -0.626 -1.683
C -2.256 0.075 -1.730
C -2.610 1.084 -0.828
C -3.921 1.777 -1.081
C -1.705 1.315 0.221
S -2.033 2.626 1.423
C -2.447 1.773 2.911
O -0.830 3.375 1.610
O -3.215 3.316 1.002
H 1.972 2.634 3.271
H 3.401 2.854 2.258
H 3.055 1.271 2.950
H 1.284 2.703 0.893
H 2.412 1.369 0.504
H -0.089 -2.539 -1.821
H 3.504 -2.472 -0.701
H 4.068 -5.996 -2.777
H -2.934 -0.169 -2.537
H -4.410 1.295 -1.925
H -4.579 1.730 -0.218
H -3.778 2.829 -1.309
H -2.717 2.561 3.612
H -3.306 1.136 2.713
H -1.588 1.212 3.260

Rotational constants (GHz): 0.460, 0.119, 0.099

## C#C[C@@H]1C[C@H]2CCC[C@H]2C[C@@H](S(N)(=O)=O)C1, C12H19NO2S

35
C#C[C@@H]1C[C@H]2CCC[C@H]2C[C@@H](S(N)(=O)=O)C1 C12H19NO2S
C 1.907 1.531 -2.652
C 2.043 1.053 -1.553
C 2.178 0.488 -0.207
C 1.752 -0.990 -0.158
C 0.472 -1.353 -0.897
C 0.215 -2.867 -0.865
C -1.288 -2.995 -1.080
C -1.828 -1.880 -0.192
C -0.857 -0.702 -0.403
C -0.791 0.171 0.846
C -0.034 1.482 0.644
S -0.612 2.712 1.801
N -2.195 2.904 1.381
O -0.584 2.140 3.112
O 0.060 3.942 1.515
C 1.476 1.373 0.832
H 1.803 1.955 -3.620
H 3.240 0.523 0.049
H 2.557 -1.587 -0.594
H 1.683 -1.287 0.892
H 0.611 -1.060 -1.939
H 0.814 -3.402 -1.601
H 0.473 -3.264 0.122
H -1.533 -2.796 -2.126
H -1.681 -3.977 -0.824
H -1.782 -2.201 0.853
H -2.861 -1.605 -0.404
H -1.243 -0.077 -1.212
H -0.348 -0.375 1.682
H -1.820 0.393 1.134
H -0.258 1.909 -0.337
H -2.802 2.672 2.153
H -2.357 3.838 1.032
H 1.913 2.370 0.790
H 1.677 0.962 1.823

Rotational constants (GHz): 0.721, 0.347, 0.275

## CCCCCCC(C)=O, C8H16O

25
CCCCCCC(C)=O C8H16O
C 2.903 -1.802 2.346
C 2.079 -0.665 1.761
C 0.871 -1.163 0.981
C 0.031 -0.037 0.397
C -1.177 -0.546 -0.377
C -2.015 0.573 -0.971
C -1.355 1.287 -2.132
C -2.040 2.539 -2.618
O -0.344 0.871 -2.654
H 2.303 -2.403 3.030
H 3.266 -2.462 1.558
H 3.768 -1.432 2.896
H 1.742 -0.003 2.562
H 2.703 -0.057 1.101
H 1.210 -1.815 0.170
H 0.248 -1.782 1.634
H -0.308 0.616 1.207
H 0.652 0.571 -0.264
H -1.805 -1.144 0.289
H -0.842 -1.204 -1.180
H -2.273 1.317 -0.212
H -2.971 0.193 -1.346
H -1.528 2.928 -3.493
H -2.036 3.289 -1.827
H -3.082 2.330 -2.858

Rotational constants (GHz): 4.258, 0.534, 0.512